Conformers of ClCC/N=C\Br, calculated (gas phase, atoms numbered as in the SMILES, hydrogens last, ±0.4 kJ/mol):

conformer: shape | energy above the lowest (kJ/mol)
1: Cl1-C2-C3-N4 180°; C2-C3-N4-C5 -180° | 0.00
2: Cl1-C2-C3-N4 -67°; C2-C3-N4-C5 120° | 0.31
3: Cl1-C2-C3-N4 176°; C2-C3-N4-C5 92° | 1.00
4: Cl1-C2-C3-N4 -65°; C2-C3-N4-C5 -87° | 4.78